# Reaction thermochemistry (calculated, isolated molecules, 298.15 K, ±0.02 to 0.05 eV)

reaction,type,ΔH (eV),Gibbs energy of reaction (eV)
CC(=O)c1cncnc1N(CC1CSCS1)C(F)F + ClCl (chlorine) ⇌ O=C(CCl)c1cncnc1N(CC1CSCS1)C(F)F + Cl (hydrogen chloride),chlorination of a saturated carbon,-0.971,-0.937
CC(=O)c1cncnc1N(CC1CSCS1)C(F)F + ClCl (chlorine) ⇌ CC(=O)c1c(Cl)ncnc1N(CC1CSCS1)C(F)F + Cl (hydrogen chloride),chlorination of the aromatic ring,-1.287,-1.264
CC(=O)c1cncnn1 + O (water) ⇌ CC(O)(O)c1cncnn1,hydration of the carbonyl group,-0.203,0.312
CC(=O)c1cncnn1 + CN (methylamine) ⇌ CN=C(C)c1cncnn1 + O (water),imine formation with methylamine,-0.129,-0.086
CC(=O)c1cnn(C(N)=O)n1 + ClCl (chlorine) ⇌ CC(=O)c1nn(C(N)=O)nc1Cl + Cl (hydrogen chloride),chlorination of the aromatic ring,-1.044,-1.016
CC(=O)c1cnn(C(N)=O)n1 + ClCl (chlorine) ⇌ NC(=O)n1ncc(C(=O)CCl)n1 + Cl (hydrogen chloride),chlorination of a saturated carbon,-1.017,-0.985
CC(=O)c1cnn[nH]1 + ClCl (chlorine) ⇌ CC(=O)c1[nH]nnc1Cl + Cl (hydrogen chloride),chlorination of the aromatic ring,-1.128,-1.088
CC(=O)c1cnn[nH]1 + [H][H] (hydrogen) ⇌ CC(O)c1cnn[nH]1,hydrogenation of the C=O bond,-0.506,-0.115
CC(=O)c1cnncn1 + O[N+](=O)[O-] (nitric acid) ⇌ CC(=O)c1ncnnc1[N+](=O)[O-] + O (water),nitration of the aromatic ring with nitric acid,-0.804,-0.744
CC(=O)c1cnncn1 + ClCl (chlorine) ⇌ O=C(CCl)c1cnncn1 + Cl (hydrogen chloride),chlorination of a saturated carbon,-0.995,-0.964
CC(=O)c1cnnnc1OC(F)(F)F + O (water) ⇌ CC(O)(O)c1cnnnc1OC(F)(F)F,hydration of the carbonyl group,-0.252,0.263
CC(=O)c1cnnnc1OC(F)(F)F + CN (methylamine) ⇌ CN=C(C)c1cnnnc1OC(F)(F)F + O (water),imine formation with methylamine,-0.151,-0.109